## Geometry, computed (isolated molecules, Å, at the energy minimum)

### CC(=O)[P@@H]Cc1ccco1, C7H9O2P

19
CC(=O)[P@@H]Cc1ccco1 C7H9O2P
C 0.9046 -2.5999 -1.0306
C 0.0062 -1.4540 -1.4124
O -1.2022 -1.5421 -1.4023
P 0.8266 0.1134 -1.9891
C -0.3723 1.3122 -1.2371
C -0.4432 1.2621 0.2386
C -1.2930 0.6649 1.1130
C -0.7809 0.9394 2.4235
C 0.3392 1.6774 2.2422
O 0.5652 1.8855 0.9148
H 1.2598 -2.4278 -0.0134
H 1.7767 -2.6461 -1.6819
H 0.3495 -3.5333 -1.0666
H 1.8218 0.1371 -0.9884
H -1.3422 1.0535 -1.6598
H -0.1074 2.3120 -1.5792
H -2.1638 0.0924 0.8476
H -1.1940 0.6319 3.3673
H 1.0493 2.1214 2.9139

Rotational constants (GHz): 1.944, 0.776, 0.691

### CC(C)(C)C[P@@H]CO, C6H15OP

23
CC(C)(C)C[P@@H]CO C6H15OP
C -1.2190 1.2365 0.9096
C -0.5001 -0.1088 0.9853
C 0.5310 -0.0770 2.1110
C -1.5230 -1.2057 1.2777
C 0.1694 -0.4357 -0.3583
P 1.4259 0.7871 -0.9482
C 1.8276 0.0222 -2.5847
O 0.7255 -0.3388 -3.4038
H -1.7663 1.4261 1.8338
H -1.9330 1.2514 0.0841
H -0.5156 2.0579 0.7661
H 1.2825 0.6942 1.9431
H 1.0444 -1.0365 2.1920
H 0.0428 0.1258 3.0651
H -2.2873 -1.2431 0.5003
H -2.0179 -1.0260 2.2332
H -1.0398 -2.1827 1.3244
H -0.5893 -0.5818 -1.1283
H 0.7092 -1.3837 -0.2639
H 0.5426 1.7631 -1.4729
H 2.5059 0.7014 -3.1089
H 2.3769 -0.8992 -2.3943
H 0.2074 0.4531 -3.5623

Rotational constants (GHz): 2.877, 0.869, 0.804

### CC(C)(C)C[P@@H]c1ccc([N+](=O)[O-])cc1, C11H16NO2P

31
CC(C)(C)C[P@@H]c1ccc([N+](=O)[O-])cc1 C11H16NO2P
C -2.5173 -1.6042 1.6849
C -1.0063 -1.5833 1.9034
C -0.4364 -2.9843 1.6940
C -0.7129 -1.1280 3.3318
C -0.3392 -0.5853 0.9448
P -0.4887 -1.0110 -0.8581
C 0.3561 0.4525 -1.5500
C 1.6693 0.4148 -2.0272
C 2.2655 1.5462 -2.5690
C 1.5336 2.7209 -2.6162
N 2.1596 3.9238 -3.1774
O 3.3039 3.8249 -3.5947
O 1.4984 4.9516 -3.1925
C 0.2288 2.7994 -2.1534
C -0.3555 1.6552 -1.6319
H -2.7702 -1.9166 0.6719
H -2.9460 -0.6147 1.8520
H -2.9899 -2.2975 2.3817
H -0.6701 -3.3649 0.6980
H -0.8601 -3.6788 2.4202
H 0.6484 -2.9879 1.8142
H -1.0925 -0.1199 3.5037
H -1.1862 -1.7955 4.0532
H 0.3603 -1.1240 3.5274
H -0.8130 0.3938 1.0608
H 0.7154 -0.4632 1.2014
H 0.6194 -1.8809 -0.9518
H 2.2351 -0.5048 -1.9735
H 3.2778 1.5316 -2.9405
H -0.3054 3.7339 -2.2170
H -1.3817 1.6963 -1.2901

Rotational constants (GHz): 1.513, 0.195, 0.190

### CC(C)(C)[P@@H]CCCO, C7H17OP

26
CC(C)(C)[P@@H]CCCO C7H17OP
C -1.0885 0.9781 -1.9071
C -1.4148 0.0100 -0.7744
C -1.3072 -1.4314 -1.2731
C -2.8380 0.2677 -0.2769
P -0.3056 0.1997 0.7098
C 1.3985 0.2557 -0.0077
C 2.4899 0.4897 1.0416
C 2.6225 -0.6124 2.0843
O 1.6492 -0.5552 3.1119
H -1.1273 2.0134 -1.5667
H -1.8163 0.8597 -2.7135
H -0.1005 0.7919 -2.3268
H -0.3068 -1.6552 -1.6454
H -1.5447 -2.1424 -0.4814
H -2.0094 -1.5898 -2.0943
H -3.1023 -0.4089 0.5363
H -2.9533 1.2919 0.0802
H -3.5473 0.1135 -1.0929
H -0.4757 1.5911 0.8978
H 1.5719 -0.7104 -0.4897
H 1.4618 1.0200 -0.7819
H 3.4462 0.5757 0.5192
H 2.3251 1.4365 1.5605
H 3.5819 -0.5165 2.5898
H 2.6089 -1.5908 1.5892
H 0.7819 -0.6813 2.7114

Rotational constants (GHz): 2.540, 0.677, 0.628

### CC(C)(C)[P@@H]C[SiH3], C5H15PSi

22
CC(C)(C)[P@@H]C[SiH3] C5H15PSi
C -1.7106 1.7434 0.5065
C -0.8588 0.4757 0.5867
C -0.3515 0.2924 2.0164
C -1.6997 -0.7278 0.1762
P 0.6139 0.7784 -0.5206
C 1.4507 -0.8618 -0.6163
Si 2.7831 -0.8668 -1.9304
H -2.5734 1.6522 1.1697
H -2.0814 1.9071 -0.5065
H -1.1408 2.6230 0.8069
H -1.1978 0.1969 2.6998
H 0.2555 -0.6087 2.1127
H 0.2485 1.1447 2.3364
H -2.5632 -0.8185 0.8400
H -1.1367 -1.6581 0.2443
H -2.0681 -0.6223 -0.8447
H -0.0844 0.6891 -1.7486
H 0.7543 -1.6799 -0.8062
H 1.9340 -1.0476 0.3461
H 2.1984 -0.5175 -3.2411
H 3.3942 -2.2080 -2.0282
H 3.8339 0.1140 -1.5991

Rotational constants (GHz): 3.552, 0.819, 0.794

### CC(C)CP, C4H11P

16
CC(C)CP C4H11P
C -0.3546 -1.6531 0.6399
C 0.1739 -0.2605 0.3106
C -0.6270 0.7910 1.0669
C 0.1347 -0.0366 -1.2023
P 1.0338 1.4144 -1.9152
H 0.2306 -2.4277 0.1446
H -1.3910 -1.7522 0.3113
H -0.3259 -1.8395 1.7135
H 1.2177 -0.2020 0.6329
H -0.5774 0.6127 2.1407
H -1.6771 0.7489 0.7696
H -0.2629 1.7992 0.8785
H -0.9039 0.0361 -1.5388
H 0.5527 -0.9082 -1.7129
H 2.2337 1.2562 -1.1833
H 0.5425 2.4212 -1.0562

Rotational constants (GHz): 7.200, 2.022, 1.715